# Tautomeric equilibria (computed, gas phase, 298.15 K, ±0.02 eV)

tautomer A	tautomer B	ΔH (A to B) (eV)	ΔG (A to B) (eV)
CC(=O)NC=Cc1ccco1	C=C(O)NC=Cc1ccco1	1.058	1.076
CC(=O)NC=Cc1ccco1	CC(=O)N=CCc1ccco1	0.575	0.558
CC(=O)NC=Cc1ccco1	CC(O)=NC=Cc1ccco1	0.586	0.578
CC(=O)NC=Cc1ccco1	C=C(O)N=CCc1ccco1	1.230	1.244
C#CCC(=O)OOC(C)=O	C#CCC(=O)OOC(=C)O	1.012	1.055
Cc1ccc2ccc(C(C)C)nc2c1	CC(C)=C1C=Cc2ccc(C)cc2N1	0.663	0.610
CS(=O)CC(CC=O)B(O)O	CS(=O)CC(C=CO)B(O)O	0.505	0.480
CCCOC(=S)CC(F)(F)F	CCCOC(S)=CC(F)(F)F	0.640	0.593
O=C(CCC(=O)C1CO1)c1ccncc1	O=C(CC=C(O)C1CO1)c1ccncc1	0.402	0.411
O=C(CCC(=O)C1CO1)c1ccncc1	O=C(C=CC(O)=C1C=CNC=C1)C1CO1	0.915	0.926
O=C(CCC(=O)C1CO1)c1ccncc1	OC(=CCC(O)=C1CO1)c1ccncc1	1.430	1.416
O=C(CCC(=O)C1CO1)c1ccncc1	O=C(C=CC(=O)C1CO1)C1C=CNC=C1	1.533	1.490